Computed tautomers (gas phase, 298.15 K, from a machine-learned potential, ±1.9 kJ/mol)

tautomer A,tautomer B,ΔH (A to B) (kJ/mol),ΔG (A to B) (kJ/mol)
CS(=O)(=O)C1CCCC1[N+](=O)[O-],CS(=O)(=O)C1CCCC1=[N+]([O-])O,37.2,37.4
CSC1CCCC1C(C)=O,CSC1CCCC1=C(C)O,24.2,26.9
CSC1CCCC1C(C)=O,C=C(O)C1CCCC1SC,48.5,53.4
CSC1CCCC1C(N)=O,CSC1CCCC1=C(N)O,78.4,80.0
CSC1CCCC1C(N)=O,CSC1CCCC1C(=N)O,57.3,57.5